Electron affinities of radicals (computed, isolated molecules, 298.15 K, machine-learned potential, ±0.02 eV):

radical	anion	electron affinity (eV)
[CH2]C(=O)C=CC(C)=O	[CH2-]C(=O)C=CC(C)=O	2.472
[CH2]C(=O)C=CC(F)(F)F	[CH2-]C(=O)C=CC(F)(F)F	2.525
[CH2]C(=O)C=CNC(C)=O	[CH2-]C(=O)C=CNC(C)=O	2.422
CC(=O)C=C[N]C(C)=O	CC(=O)C=C[N-]C(C)=O	3.126
[CH2]C(=O)NC=CC(C)=O	[CH2-]C(=O)NC=CC(C)=O	2.322